**Computed deprotonation enthalpies (isolated molecules, 298.15 K, ±0.5 kcal/mol)**

**Cc1ccc(C(N)=O)o1**

{"ion_formed": "Cc1ccc(C([NH-])=O)o1", "atom": "N", "deprotonation_enthalpy_kcal_per_mol": 358.7}

**N#CC1SSCC1F**

{"ion_formed": "N#C[C-]1SSCC1F", "atom": "C", "deprotonation_enthalpy_kcal_per_mol": 341.1}